**Conformers (calculated, isolated molecules, atoms numbered as in the SMILES, hydrogens last, from a machine-learned potential, ±0.1 kcal/mol)**

CS(=O)(=O)[C@@H]1C[C@@H]2[C@H](CCN1)CN[C@H]2OC(F)(F)F:

{"conformer": "1", "shape": "C1-S2-C5-C6 -174°; N13-C14-O15-C16 -89°; C14-O15-C16-F17 -64°", "relative_energy_kcal_per_mol": 0.00}
{"conformer": "2", "shape": "C1-S2-C5-C6 -58°; N13-C14-O15-C16 -151°; C14-O15-C16-F17 -175°", "relative_energy_kcal_per_mol": 0.30}
{"conformer": "3", "shape": "C1-S2-C5-C6 -71°; N13-C14-O15-C16 -96°; C14-O15-C16-F17 51°", "relative_energy_kcal_per_mol": 1.89}
{"conformer": "4", "shape": "C1-S2-C5-C6 -162°; N13-C14-O15-C16 -144°; C14-O15-C16-F17 64°", "relative_energy_kcal_per_mol": 2.43}
{"conformer": "5", "shape": "C1-S2-C5-C6 -172°; N13-C14-O15-C16 -93°; C14-O15-C16-F17 54°", "relative_energy_kcal_per_mol": 3.15}

CS(=O)(=O)[C@@H]1C[C@@H]2[C@@H]1CC[C@@]1(Cl)[C@H](CO)OCN[C@@H]21:

{"conformer": "1", "shape": "C1-S2-C5-C6 -72°; C11-C13-C14-O15 173°; C13-C14-O15-H35 58°", "relative_energy_kcal_per_mol": 0.00}
{"conformer": "2", "shape": "C1-S2-C5-C6 178°; C11-C13-C14-O15 172°; C13-C14-O15-H35 58°", "relative_energy_kcal_per_mol": 0.06}
{"conformer": "3", "shape": "C1-S2-C5-C6 178°; C11-C13-C14-O15 50°; C13-C14-O15-H35 -83°", "relative_energy_kcal_per_mol": 1.56}
{"conformer": "4", "shape": "C1-S2-C5-C6 -74°; C11-C13-C14-O15 -169°; C13-C14-O15-H35 28°; hydrogen bond O15-H···O16 2.07 Å", "relative_energy_kcal_per_mol": 2.84}
{"conformer": "5", "shape": "C1-S2-C5-C6 -73°; C11-C13-C14-O15 65°; C13-C14-O15-H35 76°", "relative_energy_kcal_per_mol": 3.11}

CS(=O)(=O)[C@@H]1C[C@@H]2[C@H]1CC[C@@]1(Cl)[C@H](CO)OCN[C@H]21:

{"conformer": "1", "shape": "C1-S2-C5-C6 -75°; C11-C13-C14-O15 176°; C13-C14-O15-H35 54°", "relative_energy_kcal_per_mol": 0.00}
{"conformer": "2", "shape": "C1-S2-C5-C6 51°; C11-C13-C14-O15 176°; C13-C14-O15-H35 54°", "relative_energy_kcal_per_mol": 2.01}
{"conformer": "3", "shape": "C1-S2-C5-C6 -74°; C11-C13-C14-O15 74°; C13-C14-O15-H35 177°", "relative_energy_kcal_per_mol": 2.05}
{"conformer": "4", "shape": "C1-S2-C5-C6 -74°; C11-C13-C14-O15 157°; C13-C14-O15-H35 159°", "relative_energy_kcal_per_mol": 2.99}
{"conformer": "5", "shape": "C1-S2-C5-C6 175°; C11-C13-C14-O15 172°; C13-C14-O15-H35 56°", "relative_energy_kcal_per_mol": 3.20}

CS(=O)(=O)[C@@H]1C[C@@H]2C[C@@H](S)[C@H]2[C@H]2CCC[C@H]21:

{"conformer": "1", "shape": "C1-S2-C5-C6 -58°; C8-C9-S10-H27 -70°; S2 on C5 equatorial; C8 on C7 equatorial; C9 on C11 equatorial; C13 on C12 axial; C15 on C16 equatorial", "relative_energy_kcal_per_mol": 0.00}
{"conformer": "2", "shape": "C1-S2-C5-C6 -172°; C8-C9-S10-H27 -69°; S2 on C5 equatorial; C8 on C7 equatorial; C9 on C11 equatorial; C13 on C12 axial; C15 on C16 equatorial", "relative_energy_kcal_per_mol": 0.35}
{"conformer": "3", "shape": "C1-S2-C5-C6 -171°; C8-C9-S10-H27 171°; S2 on C5 equatorial; C8 on C7 equatorial; C9 on C11 equatorial; C13 on C12 axial; C15 on C16 equatorial", "relative_energy_kcal_per_mol": 0.70}
{"conformer": "4", "shape": "C1-S2-C5-C6 -58°; C8-C9-S10-H27 52°; S2 on C5 equatorial; C8 on C7 equatorial; C9 on C11 equatorial; C13 on C12 axial; C15 on C16 equatorial", "relative_energy_kcal_per_mol": 0.81}

CS(=O)(=O)[C@@H]1C[C@@H]2C[C@H](S)[C@@H]2[C@@H]2CCC[C@H]21:

{"conformer": "1", "shape": "C1-S2-C5-C6 72°; C8-C9-S10-H27 74°; S2 on C5 equatorial; C8 on C7 axial; C9 on C11 axial; C13 on C12 equatorial; C15 on C16 equatorial", "relative_energy_kcal_per_mol": 0.00}
{"conformer": "2", "shape": "C1-S2-C5-C6 -160°; C8-C9-S10-H27 73°", "relative_energy_kcal_per_mol": 1.07}
{"conformer": "3", "shape": "C1-S2-C5-C6 -56°; C8-C9-S10-H27 -44°", "relative_energy_kcal_per_mol": 1.30}
{"conformer": "4", "shape": "C1-S2-C5-C6 -169°; C8-C9-S10-H27 62°", "relative_energy_kcal_per_mol": 1.63}

CS(=O)(=O)[C@@H]1C[C@@H]2C[C@H](S)[C@H]2[C@@H]2CCC[C@H]21:

{"conformer": "1", "shape": "C1-S2-C5-C6 -51°; C8-C9-S10-H27 -56°; S2 on C5 equatorial; C8 on C7 equatorial; C9 on C11 equatorial; C13 on C12 equatorial; C15 on C16 equatorial", "relative_energy_kcal_per_mol": 0.00}
{"conformer": "2", "shape": "C1-S2-C5-C6 -156°; C8-C9-S10-H27 -54°; S2 on C5 equatorial; C8 on C7 equatorial; C9 on C11 equatorial; C13 on C12 equatorial; C15 on C16 equatorial", "relative_energy_kcal_per_mol": 0.15}
{"conformer": "3", "shape": "C1-S2-C5-C6 75°; C8-C9-S10-H27 -54°; S2 on C5 equatorial; C8 on C7 equatorial; C9 on C11 equatorial; C13 on C12 equatorial; C15 on C16 equatorial", "relative_energy_kcal_per_mol": 0.22}
{"conformer": "4", "shape": "C1-S2-C5-C6 -50°; C8-C9-S10-H27 79°; S2 on C5 equatorial; C8 on C7 equatorial; C9 on C11 equatorial; C13 on C12 equatorial; C15 on C16 equatorial", "relative_energy_kcal_per_mol": 0.55}
{"conformer": "5", "shape": "C1-S2-C5-C6 75°; C8-C9-S10-H27 179°; S2 on C5 equatorial; C8 on C7 equatorial; C9 on C11 equatorial; C13 on C12 equatorial; C15 on C16 equatorial", "relative_energy_kcal_per_mol": 0.67}